Calculated enthalpies of isomers (isolated molecules, 298.15 K, ±0.01 eV)

C10H18N2O2:

isomer                          enthalpy above the lowest of these (eV)
C=C[C@@H](OC/C=C\NC(C)=O)N(C)C  0.000
C=C[C@@H](OC/C=C/NC(C)=O)N(C)C  0.123

C12H23NO:

isomer                            enthalpy above the lowest of these (eV)
OCC[C@@H]1CC[C@H]1C[C@@H]1CCCNC1  0.000
OCC[C@@H]1CC[C@H]1C[C@H]1CCCNC1   0.022
OCC[C@@H]1CC[C@@H]1C[C@H]1CCCNC1  0.086